Effects of one substituent, computed (gas phase, 298.15 K, from a machine-learned potential, ±0.6 kcal/mol)

Addition of hydrogen cyanide to the carbonyl group with C#N:

substituent: molecule | product | reaction enthalpy (kcal/mol)
dimethylamino: CCCC(=O)c1cccc(N(C)C)c1 | CCCC(O)(C#N)c1cccc(N(C)C)c1 | -9.1
ethynyl: C#Cc1cccc(C(=O)CCC)c1 | C#Cc1cccc(C(O)(C#N)CCC)c1 | -8.7
aminomethyl: CCCC(=O)c1cccc(CN)c1 | CCCC(O)(C#N)c1cccc(CN)c1 | -8.5
amino: CCCC(=O)c1cccc(N)c1 | CCCC(O)(C#N)c1cccc(N)c1 | -8.4
carbamoyl: CCCC(=O)c1cccc(C(N)=O)c1 | CCCC(O)(C#N)c1cccc(C(N)=O)c1 | -8.0
acetamido: CCCC(=O)c1cccc(NC(C)=O)c1 | CCCC(O)(C#N)c1cccc(NC(C)=O)c1 | -8.0
benzyl: CCCC(=O)c1cccc(Cc2ccccc2)c1 | CCCC(O)(C#N)c1cccc(Cc2ccccc2)c1 | -7.7
methoxy: CCCC(=O)c1cccc(OC)c1 | CCCC(O)(C#N)c1cccc(OC)c1 | -7.0

Bond dissociation enthalpy:

substituent: molecule | product | bond dissociation enthalpy (kcal/mol)
4-methoxyphenyl: COc1ccc(C=C=COc2ccccc2)cc1 | COc1ccc(C=C=[C]Oc2ccccc2)cc1 + [H] | 89.2
cyclopropyl: C(=COc1ccccc1)=CC1CC1 | [C](=C=CC1CC1)Oc1ccccc1 + [H] | 94.6
chloro: ClC=C=COc1ccccc1 | ClC=C=[C]Oc1ccccc1 + [H] | 94.6
H: C=C=COc1ccccc1 | C=C=[C]Oc1ccccc1 + [H] | 94.7
carboxymethyl: O=C(O)CC=C=COc1ccccc1 | O=C(O)CC=C=[C]Oc1ccccc1 + [H] | 95.3
propargyl: C#CCC=C=COc1ccccc1 | C#CCC=C=[C]Oc1ccccc1 + [H] | 95.5
aminomethyl: NCC=C=COc1ccccc1 | NCC=C=[C]Oc1ccccc1 + [H] | 96.3
methoxymethyl: COCC=C=COc1ccccc1 | COCC=C=[C]Oc1ccccc1 + [H] | 96.5

Proton affinity:

substituent: molecule | product | proton affinity (kcal/mol)
cyano: CS(=O)(=O)C1CCN(C#N)C(=O)C1 | CS(=O)(=O)C1CCN(C#N)C(=[OH+])C1 | 200.6
nitro: CS(=O)(=O)C1CCN([N+](=O)[O-])C(=O)C1 | CS(=O)(=O)C1CCN([N+](=O)[O-])C(=[OH+])C1 | 207.6
bromo: CS(=O)(=O)C1CCN(Br)C(=O)C1 | CS(=O)(=O)C1CCN(Br)C(=[OH+])C1 | 213.9
vinyl: C=CN1CCC(S(C)(=O)=O)CC1=O | C=CN1CCC(S(C)(=O)=O)CC1=[OH+] | 214.7
carbamoyl: CS(=O)(=O)C1CCN(C(N)=O)C(=O)C1 | CS(=O)(=O)C1CCN(C(N)=O)C(=[OH+])C1 | 215.8
acetyl: CC(=O)N1CCC(S(C)(=O)=O)CC1=O | CC(=O)N1CCC(S(C)(=O)=O)CC1=[OH+] | 216.8
amino: CS(=O)(=O)C1CCN(N)C(=O)C1 | CS(=O)(=O)C1CCN(N)C(=[OH+])C1 | 221.9
dimethylamino: CN(C)N1CCC(S(C)(=O)=O)CC1=O | CN(C)N1CCC(S(C)(=O)=O)CC1=[OH+] | 228.5